**Enthalpies of isomers (calculated, gas phase, 298.15 K, ±1 kJ/mol)**

**C12H21NO2S2**

isomer,enthalpy above the lowest of these (kJ/mol)
CS[C@@]12CSCC[C@@H]1CCCC[C@H]([N+](=O)[O-])C2,0.0
CS[C@@]12CSCC[C@H]1CCCC[C@H]([N+](=O)[O-])C2,2.1
CS[C@@]12CSCC[C@@H]1CCCC[C@@H]([N+](=O)[O-])C2,7.5
CS[C@@]12CSCC[C@H]1CCCC[C@@H]([N+](=O)[O-])C2,11.6

**C13H18F3N3O3S**

isomer,enthalpy above the lowest of these (kJ/mol)
C[C@@](C/C=N\O)(CC(F)(F)F)c1ccc(CN)cc1S(N)(=O)=O,0.0
C[C@@](C/C=N/O)(CC(F)(F)F)c1ccc(CN)cc1S(N)(=O)=O,1.9

**C6H12N2O2**

isomer,enthalpy above the lowest of these (kJ/mol)
C/N=C(\CN(C)C)C(=O)O,0.0
C/N=C(/CN(C)C)C(=O)O,1.5

**C6H13NO3Si**

isomer,enthalpy above the lowest of these (kJ/mol)
C[Si](C)(C)[C@@H](O)/C=C/[N+](=O)[O-],0.0
C[Si](C)(C)[C@@H](O)/C=C\[N+](=O)[O-],8.5

**C5H10OS2**

isomer,enthalpy above the lowest of these (kJ/mol)
CS[C@@H]1C[C@@H](S)CO1,0.0
CS[C@@H]1C[C@H](S)CO1,0.1

**C15H30N4O**

isomer,enthalpy above the lowest of these (kJ/mol)
NN[C@@H]1CN[C@@H]1OCN1CCCC[C@H]2CCCCC[C@@H]21,0.0
NN[C@@H]1CN[C@@H]1OCN1CCCC[C@H]2CCCCC[C@H]21,2.9
NN[C@@H]1CN[C@@H]1OCN1CCCC[C@@H]2CCCCC[C@H]21,6.4
NN[C@@H]1CN[C@H]1OCN1CCCC[C@@H]2CCCCC[C@@H]21,9.6

**C11H14NO3P**

isomer,enthalpy above the lowest of these (kJ/mol)
CP(C)/C=C/[C@@H](O)c1ccc([N+](=O)[O-])cc1,0.0
CP(C)/C=C\[C@@H](O)c1ccc([N+](=O)[O-])cc1,1.2

**C8H17NO3S**

isomer,enthalpy above the lowest of these (kJ/mol)
CN(C)[C@@H]1CCC[C@@H](S(C)(=O)=O)O1,0.0
CN(C)[C@@H]1CCC[C@H](S(C)(=O)=O)O1,1.7